Computed bond dissociation enthalpies of C#Cc1nsnc1SC (gas phase, 298.15 K, ±2 kJ/mol)

{"bond": "C-S", "radicals_formed": "C#Cc1nsnc1[S] + methyl radical ([CH3])", "bond_dissociation_enthalpy_kj_per_mol": 306.7}
{"bond": "C-S", "radicals_formed": "C#Cc1[c]nsn1 + C[S]", "bond_dissociation_enthalpy_kj_per_mol": 378.5}
{"bond": "C-H", "radicals_formed": "C#Cc1nsnc1S[CH2] + hydrogen atom ([H])", "bond_dissociation_enthalpy_kj_per_mol": 399.5}
{"bond": "C-H", "radicals_formed": "[C]#Cc1nsnc1SC + hydrogen atom ([H])", "bond_dissociation_enthalpy_kj_per_mol": 551.8}
{"bond": "C-C", "radicals_formed": "[C]#C + CSc1[c]nsn1", "bond_dissociation_enthalpy_kj_per_mol": 582.5}